# Tautomers, computed (gas phase, 298.15 K, ±0.3 kcal/mol)

tautomer A      tautomer B      ΔH (A to B) (kcal/mol)  ΔG (A to B) (kcal/mol)  B at equilibrium (%)
CC([SiH3])C=CO  CC([SiH3])CC=O  -7.9                    -7.7                    >99
CCC(Br)C=CO     CCC(Br)CC=O     -8.0                    -7.8                    >99
CCC(C)C=CO      CCC(C)CC=O      -8.2                    -8.0                    >99